Bond dissociation enthalpies (calculated, isolated molecules, 298.15 K, some bonds left out, ±2 kJ/mol)

**CS(=O)(=O)C=CCC(N)=O**

{"bond": "N-H", "radicals_formed": "CS(=O)(=O)C=CCC([NH])=O + [H]", "bond_dissociation_enthalpy_kj_per_mol": 475.5}
{"bond": "C-H", "radicals_formed": "CS(=O)(=O)[C]=CCC(N)=O + [H]", "bond_dissociation_enthalpy_kj_per_mol": 462.7}
{"bond": "C-H", "radicals_formed": "CS(=O)(=O)C=[C]CC(N)=O + [H]", "bond_dissociation_enthalpy_kj_per_mol": 443.4}
{"bond": "C-H", "radicals_formed": "[CH2]S(=O)(=O)C=CCC(N)=O + [H]", "bond_dissociation_enthalpy_kj_per_mol": 436.5}
{"bond": "C-N", "radicals_formed": "CS(=O)(=O)C=CC[C]=O + [NH2]", "bond_dissociation_enthalpy_kj_per_mol": 421.8}
{"bond": "C-C", "radicals_formed": "[CH]=CS(C)(=O)=O + [CH2]C(N)=O", "bond_dissociation_enthalpy_kj_per_mol": 415.9}
{"bond": "C-H", "radicals_formed": "CS(=O)(=O)C=C[CH]C(N)=O + [H]", "bond_dissociation_enthalpy_kj_per_mol": 355.1}
{"bond": "C-S", "radicals_formed": "C[S](=O)=O + [CH]=CCC(N)=O", "bond_dissociation_enthalpy_kj_per_mol": 346.4}
{"bond": "C-C", "radicals_formed": "[CH2]C=CS(C)(=O)=O + N[C]=O", "bond_dissociation_enthalpy_kj_per_mol": 308.3}
{"bond": "C-S", "radicals_formed": "[CH3] + NC(=O)CC=C[S](=O)=O", "bond_dissociation_enthalpy_kj_per_mol": 303.6}

**NCC(=O)OC[N+](=O)[O-]**

{"bond": "N-H", "radicals_formed": "[NH]CC(=O)OC[N+](=O)[O-] + [H]", "bond_dissociation_enthalpy_kj_per_mol": 424.8}
{"bond": "C-H", "radicals_formed": "NCC(=O)O[CH][N+](=O)[O-] + [H]", "bond_dissociation_enthalpy_kj_per_mol": 416.7}
{"bond": "C-O", "radicals_formed": "NC[C]=O + [O]C[N+](=O)[O-]", "bond_dissociation_enthalpy_kj_per_mol": 412.6}
{"bond": "C-C", "radicals_formed": "[CH2]N + O=[C]OC[N+](=O)[O-]", "bond_dissociation_enthalpy_kj_per_mol": 378.7}
{"bond": "C-N", "radicals_formed": "[NH2] + [CH2]C(=O)OC[N+](=O)[O-]", "bond_dissociation_enthalpy_kj_per_mol": 345.3}
{"bond": "C-H", "radicals_formed": "N[CH]C(=O)OC[N+](=O)[O-] + [H]", "bond_dissociation_enthalpy_kj_per_mol": 332.5}
{"bond": "C-N", "radicals_formed": "[CH2]OC(=O)CN + O=[N+][O-]", "bond_dissociation_enthalpy_kj_per_mol": 246.6}